# Geometry (computed, isolated molecules, Å, at the energy minimum)

33
C11H19NOS
C 1.2229 -1.6480 0.8458
H -0.2740 2.5986 1.9698
H -0.0964 -2.3914 -1.4273
C -2.8801 0.3068 -1.1342
H 0.9820 -0.0556 -2.9229
H -2.8615 -0.3023 -2.0366
C -0.6712 -0.6053 -0.3362
H -1.2843 -1.2465 0.3049
H -0.9957 -1.2557 -2.4029
H 1.8347 -1.4426 -2.2835
H -2.1318 2.4725 0.3213
H 0.8611 -0.7506 3.3753
H 3.9473 -1.1636 1.9447
C -0.1981 1.9392 1.1051
H -3.4500 1.2099 -1.3536
C 1.0987 -0.6791 -2.0378
H -0.9661 1.2167 -1.4352
C -0.2412 -1.3286 -1.6220
H 0.3472 2.4888 0.3344
N 2.3448 -1.9255 1.3873
C 0.6098 0.7042 1.4971
H 2.6181 0.0575 -0.6167
H 1.6166 0.9991 1.7799
C -1.4819 0.6610 -0.6421
S -0.1712 0.0150 3.0068
O 3.1597 -0.7872 1.5459
H -3.4182 -0.2495 -0.3644
H 1.3637 1.2186 -1.0110
C -1.5754 1.5691 0.5793
H -2.1493 1.0593 1.3597
C 1.5588 0.1619 -0.8318
C 0.6872 -0.3203 0.3506
H 0.5936 -2.5260 0.7500
SMILES: C[C@H]1CC[C@@H](S)[C@]2(/C=N\O)CCC[C@H]12

26
C7H13NO4S
H 0.8064 -0.3325 -2.7801
H -1.9281 0.8624 1.1860
C -2.8331 -0.9655 0.5171
H 1.5710 -0.3585 1.8489
H -3.4037 -1.1342 1.4295
H -0.9509 -0.7293 2.7883
O 1.2355 2.7057 0.8237
O 0.6788 2.4468 -1.2511
C -1.6124 -0.1078 0.7892
C 0.6443 0.1417 1.5775
C -0.7533 0.1292 -0.4555
C -0.6033 -0.7213 1.7567
H -2.5311 -1.9374 0.1240
H 1.9946 1.0087 -2.6921
H -0.3947 -1.7501 1.4559
C 0.6198 0.5446 0.0919
O 3.2080 0.3017 -0.3035
O 1.7496 -1.7049 -0.4849
N 0.8630 2.0307 -0.1134
H -3.4949 -0.4964 -0.2105
S 1.9928 -0.3148 -0.7375
C 1.8026 -0.0339 -2.4688
H -1.1474 0.8645 -1.1522
H -0.6430 -0.8221 -0.9806
H 2.5500 -0.6806 -2.9243
H 0.5797 1.0534 2.1657
SMILES: C[C@H]1CC[C@@]([N+](=O)[O-])(S(C)(=O)=O)C1